Computed geometry (isolated molecules, Å, at the energy minimum)

CC(=O)NC1=C[C@H]1c1ccc(Cl)cc1, C11H10ClNO

Rotational constants (GHz): 1.213, 0.290, 0.267

24
CC(=O)NC1=C[C@H]1c1ccc(Cl)cc1 C11H10ClNO
C -1.2822 0.3129 2.2112
C -0.9219 1.7704 2.2664
O -0.7657 2.3861 3.2970
N -0.7650 2.4288 1.0551
C -0.8711 1.8948 -0.1937
C -0.8052 2.0235 -1.4830
C -1.0351 0.6231 -0.9530
C 0.0468 -0.4073 -0.9647
C -0.2850 -1.7598 -1.0126
C 0.6980 -2.7435 -1.0101
C 2.0306 -2.3628 -0.9560
Cl 3.2673 -3.5754 -0.9513
C 2.3893 -1.0214 -0.9052
C 1.3950 -0.0524 -0.9100
H -1.3705 -0.0446 3.2308
H -2.2241 0.1706 1.6843
H -0.5184 -0.2547 1.6823
H -0.5284 3.4052 1.1430
H -0.6348 2.6085 -2.3649
H -2.0330 0.1924 -1.0285
H -1.3270 -2.0505 -1.0540
H 0.4378 -3.7908 -1.0491
H 3.4330 -0.7470 -0.8622
H 1.6696 0.9938 -0.8720

CN(C)[C@H](O)[C@H](O)CCCl, C6H14ClNO2

Rotational constants (GHz): 1.694, 0.715, 0.601

24
CN(C)[C@H](O)[C@H](O)CCCl C6H14ClNO2
C -1.3109 0.5664 -2.2280
N -0.6042 0.9907 -1.0262
C -1.3481 2.0592 -0.3641
C -0.3075 -0.1283 -0.1659
O -1.4753 -0.6035 0.4899
C 0.7623 0.2714 0.8465
O 1.8876 0.7667 0.1433
C 1.2395 -0.8585 1.7445
C 1.8058 -2.0646 1.0214
Cl 0.5253 -3.2309 0.5198
H -0.7358 -0.2058 -2.7363
H -2.3085 0.1732 -2.0036
H -1.4151 1.4169 -2.8992
H -2.3351 1.7281 -0.0283
H -1.4736 2.8772 -1.0707
H -0.7963 2.4380 0.4923
H 0.1023 -0.9096 -0.8105
H -1.3608 -1.5478 0.6300
H 0.3453 1.0450 1.4995
H 1.5184 1.2380 -0.6154
H 0.4409 -1.1632 2.4198
H 2.0418 -0.4448 2.3587
H 2.3360 -1.7766 0.1190
H 2.4660 -2.6371 1.6636

Cl[C@H]1CCCCS1, C5H9ClS

Rotational constants (GHz): 2.364, 1.644, 1.284

16
Cl[C@H]1CCCCS1 C5H9ClS
Cl 0.5678 -0.9037 2.4396
C -0.8219 -0.5362 1.3409
C -0.6909 0.8870 0.8188
C 0.4882 1.0885 -0.1252
C 0.4366 0.1724 -1.3430
C 0.4447 -1.2968 -0.9518
S -0.9943 -1.7563 0.0404
H -1.7064 -0.6415 1.9627
H -0.6040 1.5596 1.6727
H -1.6239 1.1206 0.3008
H 1.4181 0.9147 0.4202
H 0.5009 2.1293 -0.4500
H -0.4610 0.3815 -1.9287
H 1.2987 0.3713 -1.9829
H 1.3445 -1.5467 -0.3880
H 0.4029 -1.9438 -1.8266

CC(=O)N[C@H](C)CC(N)=O, C6H12N2O2

Rotational constants (GHz): 1.656, 0.966, 0.729

22
CC(=O)N[C@H](C)CC(N)=O C6H12N2O2
C 1.0732 -1.7738 2.1783
C 0.2267 -0.7129 1.5260
O -0.2349 0.2236 2.1679
N 0.0317 -0.8447 0.1933
C -0.8337 0.0321 -0.5846
C -1.8454 -0.8073 -1.3515
C -0.0340 0.9146 -1.5342
C 0.9449 1.9174 -0.9450
N 0.7527 2.2941 0.3428
O 1.8121 2.4028 -1.6503
H 1.2768 -2.6194 1.5256
H 2.0158 -1.3237 2.4832
H 0.5629 -2.1178 3.0737
H 0.4343 -1.6413 -0.2691
H -1.3605 0.6459 0.1449
H -1.3399 -1.4652 -2.0607
H -2.4318 -1.4192 -0.6689
H -2.5223 -0.1677 -1.9150
H -0.7295 1.4980 -2.1415
H 0.5382 0.2994 -2.2297
H 0.2228 1.7386 1.0005
H 1.4399 2.9266 0.7142

C#C[C@H]1[C@H](C(C)(C)C)S[C@H]2N[C@@H](C)CC[C@]12CC, C16H27NS

Rotational constants (GHz): 0.606, 0.296, 0.237

45
C#C[C@H]1[C@H](C(C)(C)C)S[C@H]2N[C@@H](C)CC[C@]12CC C16H27NS
C 3.1324 -1.7357 0.2193
C 2.1518 -1.0873 -0.0511
C 0.9700 -0.2952 -0.3838
C 0.0757 -0.9922 -1.4553
C 0.4930 -0.7576 -2.9257
C -0.4551 -1.5579 -3.8201
C 1.9157 -1.2730 -3.1505
C 0.4246 0.7155 -3.3229
S -1.6548 -0.4482 -1.1358
C -1.1126 0.7247 0.1307
N -2.1763 1.1847 0.9839
C -1.6545 2.1602 1.9512
C -2.7600 2.5404 2.9157
C -0.4043 1.6688 2.6902
C 0.6730 1.1366 1.7391
C 0.0852 0.0575 0.8297
C -0.3372 -1.2054 1.6102
C 0.5688 -1.6184 2.7681
H 3.9949 -2.3069 0.4595
H 1.3192 0.6531 -0.8036
H 0.1030 -2.0696 -1.2796
H -0.4414 -2.6157 -3.5516
H -1.4791 -1.1941 -3.7362
H -0.1486 -1.4704 -4.8629
H 2.1585 -1.2128 -4.2123
H 2.0136 -2.3130 -2.8367
H 2.6528 -0.6881 -2.6024
H -0.5689 1.1247 -3.1419
H 0.6465 0.8143 -4.3861
H 1.1559 1.3189 -2.7834
H -0.7296 1.6146 -0.3821
H -2.6005 0.4030 1.4712
H -1.3758 3.0420 1.3639
H -3.0744 1.6691 3.4938
H -3.6236 2.9233 2.3756
H -2.4173 3.2998 3.6173
H -0.7037 0.8852 3.3919
H 0.0013 2.4883 3.2875
H 1.5320 0.7621 2.2967
H 1.0360 1.9587 1.1133
H -0.4181 -2.0375 0.9108
H -1.3462 -1.0627 2.0022
H 1.5991 -1.7455 2.4469
H 0.5537 -0.8903 3.5777
H 0.2251 -2.5681 3.1774

C#C[C@H]1[C@H](C(C)(C)C)S[C@@H]2N[C@H](C)CC[C@]21CC, C16H27NS

Rotational constants (GHz): 0.629, 0.278, 0.255

45
C#C[C@H]1[C@H](C(C)(C)C)S[C@@H]2N[C@H](C)CC[C@]21CC C16H27NS
C -1.4265 3.2657 0.0658
C -1.1669 2.0998 -0.1060
C -0.8407 0.6960 -0.3514
C -0.0282 0.5782 -1.6912
C -0.8218 0.0525 -2.9023
C -1.9770 1.0181 -3.1742
C 0.1012 0.0387 -4.1212
C -1.3750 -1.3543 -2.6862
S 1.4860 -0.3976 -1.3494
C 1.4191 0.1771 0.3628
N 2.3160 -0.5178 1.2590
C 2.2871 0.1188 2.5830
C 3.2717 -0.5832 3.4963
C 0.8651 0.0684 3.1344
C -0.1444 0.6921 2.1690
C -0.0409 0.0185 0.7987
C -0.4445 -1.4649 0.8668
C -1.7954 -1.7166 1.5248
H -1.6610 4.2889 0.2234
H -1.7850 0.1622 -0.4669
H 0.3123 1.5824 -1.9502
H -2.5284 0.6954 -4.0582
H -2.6768 1.0602 -2.3393
H -1.6076 2.0289 -3.3513
H 0.9226 -0.6664 -3.9896
H -0.4574 -0.2581 -5.0099
H 0.5270 1.0274 -4.2996
H -1.9023 -1.6771 -3.5847
H -0.5745 -2.0659 -2.4860
H -2.0850 -1.3940 -1.8590
H 1.6330 1.2592 0.3385
H 3.2608 -0.4860 0.8946
H 2.5707 1.1812 2.4987
H 3.2819 -0.1157 4.4803
H 4.2833 -0.5378 3.0912
H 2.9958 -1.6311 3.6083
H 0.6078 -0.9733 3.3402
H 0.8422 0.6001 4.0873
H 0.0767 1.7554 2.0567
H -1.1567 0.6258 2.5690
H 0.3344 -2.0165 1.3910
H -0.4544 -1.8633 -0.1465
H -1.7751 -1.5020 2.5929
H -2.5880 -1.1083 1.0844
H -2.0814 -2.7609 1.4059